Acidities, calculated (gas phase, 298.15 K, ±0.03 eV)

CN(C)C(OC(F)(F)F)C(C)(C)CC(=O)c1ncn[nH]1:

ion formed,atom,deprotonation enthalpy (eV)
CN(C)C(OC(F)(F)F)C(C)(C)CC(=O)c1ncn[n-]1,N,14.426
CN(C)C(OC(F)(F)F)C(C)(C)[CH-]C(=O)c1ncn[nH]1,C,14.821

CN(C)C1(C(Cl)(C=NO)Cc2nnsn2)COOC1:

ion formed,atom,deprotonation enthalpy (eV)
CN(C)C1(C(Cl)(C=N[O-])Cc2nnsn2)COOC1,O,14.803

CN(C)C1(C)CC1N:

ion formed,atom,deprotonation enthalpy (eV)
CN(C)C1(C)CC1[NH-],N,16.933

CN(C)C1(Cn2ccnn2)CCCC(CO)C1:

ion formed,atom,deprotonation enthalpy (eV)
CN(C)C1(Cn2ccnn2)CCCC(C[O-])C1,O,15.899

CN(C)C1(F)C(NS(=O)(=O)c2ccc3ccccc3c2)C1(Cl)Br:

ion formed,atom,deprotonation enthalpy (eV)
CN(C)C1(F)C([N-]S(=O)(=O)c2ccc3ccccc3c2)C1(Cl)Br,N,14.323